## Electron affinities of radicals, calculated (gas phase, 298.15 K, ±2 kJ/mol)

radical	anion	electron affinity (kJ/mol)
[O]CCSSCc1ccco1	[O-]CCSSCc1ccco1	247.1
[O]CCSSCc1cccs1	[O-]CCSSCc1cccs1	252.3
O=C[CH]SSCCF	O=C[CH-]SSCCF	253.7
O=C[CH]SSCCc1ccccc1	O=C[CH-]SSCCc1ccccc1	255.4